Enthalpies of homolysis of O=C(c1nnn[nH]1)N(C#CCCOC(F)(F)F)c1nnon1, calculated (gas phase, 298.15 K, some bonds left out, ±0.03 eV)

bond	radicals formed	enthalpy of homolysis (eV)
C-C	O=[C]N(C#CCCOC(F)(F)F)c1nnon1 + [c]1nnn[nH]1	4.648
C-N	O=[C]c1nnn[nH]1 + FC(F)(F)OCCC#C[N]c1nnon1	3.026
C-C	[C]#CN(C(=O)c1nnn[nH]1)c1nnon1 + [CH2]COC(F)(F)F	5.287
C-C	[CH2]C#CN(C(=O)c1nnn[nH]1)c1nnon1 + [CH2]OC(F)(F)F	3.387
C-O	[CH2]CC#CN(C(=O)c1nnn[nH]1)c1nnon1 + [O]C(F)(F)F	4.269
C-O	[O]CCC#CN(C(=O)c1nnn[nH]1)c1nnon1 + F[C](F)F	4.547
C-F	O=C(c1nnn[nH]1)N(C#CCCO[C](F)F)c1nnon1 + fluorine atom, [F]	5.573
C-N	O=C([N]C#CCCOC(F)(F)F)c1nnn[nH]1 + [c]1nnon1	3.958
N-H	O=C(C1=NN=N[N]1)N(C#CCCOC(F)(F)F)c1nnon1 + hydrogen atom, [H]	5.007
C-H	O=C(c1nnn[nH]1)N(C#C[CH]COC(F)(F)F)c1nnon1 + hydrogen atom, [H]	3.917
C-H	O=C(c1nnn[nH]1)N(C#CC[CH]OC(F)(F)F)c1nnon1 + hydrogen atom, [H]	4.345